## Computed conformers (gas phase, atoms numbered as in the SMILES, hydrogens last, machine-learned potential, ±0.1 kcal/mol)

### COc1ccc(/C(O)=C/C(=O)CN(C)C)cc1

conformer: shape, ΔE (kcal/mol)
1: C1-O2-C3-C4 0°; C5-C6-C7-O8 -5°; C6-C7-O8-H23 180°; C7-C9-C10-O11 0°; C9-C10-C12-N13 -29°; hydrogen bond O8-H···O11 1.61 Å, 0.00
2: C1-O2-C3-C4 180°; C5-C6-C7-O8 -9°; C6-C7-O8-H23 180°; C7-C9-C10-O11 0°; C9-C10-C12-N13 -29°; hydrogen bond O8-H···O11 1.61 Å, 0.21

### C1CCN[C@H](/N=N/[C@@H]2CC[C@@H]3CCCCS[C@@H]3S2)CC1

1: N4-C5-N6-N7 -24°; N6-N7-C8-C9 -131°; N7 on C8 axial; C12 on C11 equatorial; S16 on C17 axial, 0.00
2: N4-C5-N6-N7 137°; N6-N7-C8-C9 -112°; N7 on C8 equatorial; C12 on C11 axial; S16 on C17 equatorial, 0.60
3: N4-C5-N6-N7 -130°; N6-N7-C8-C9 -110°; N7 on C8 equatorial; C12 on C11 axial; S16 on C17 equatorial, 1.39
4: N4-C5-N6-N7 138°; N6-N7-C8-C9 -123°; N7 on C8 axial; C12 on C11 equatorial; S16 on C17 axial, 1.62
5: N4-C5-N6-N7 144°; N6-N7-C8-C9 -114°; N7 on C8 equatorial; C12 on C11 axial; S16 on C17 equatorial, 2.65

### C=C[C@H](C[C@@H](C=C)C(F)(F)F)C1CC1

1: C1-C2-C3-C4 12°; C2-C3-C4-C5 70°; C3-C4-C5-C6 69°; C4-C5-C6-C7 -117°; C4-C5-C8-F9 60°, 0.00
2: C1-C2-C3-C4 -120°; C2-C3-C4-C5 62°; C3-C4-C5-C6 66°; C4-C5-C6-C7 -121°; C4-C5-C8-F9 58°, 0.93
3: C1-C2-C3-C4 -116°; C2-C3-C4-C5 -179°; C3-C4-C5-C6 162°; C4-C5-C6-C7 -119°; C4-C5-C8-F9 -61°, 1.28
4: C1-C2-C3-C4 -123°; C2-C3-C4-C5 64°; C3-C4-C5-C6 73°; C4-C5-C6-C7 9°; C4-C5-C8-F9 60°, 1.39
5: C1-C2-C3-C4 -115°; C2-C3-C4-C5 70°; C3-C4-C5-C6 74°; C4-C5-C6-C7 7°; C4-C5-C8-F9 60°, 1.92

### C[C@H](CO)C1CC1

1: C1-C2-C3-O4 175°; C2-C3-O4-H14 51°; C1-C2-C5-C6 -151°, 0.00
2: C1-C2-C3-O4 61°; C2-C3-O4-H14 -180°; C1-C2-C5-C6 -153°, 0.73
3: C1-C2-C3-O4 63°; C2-C3-O4-H14 -67°; C1-C2-C5-C6 -83°, 0.80
4: C1-C2-C3-O4 -63°; C2-C3-O4-H14 -72°; C1-C2-C5-C6 -157°, 0.88
5: C1-C2-C3-O4 171°; C2-C3-O4-H14 178°; C1-C2-C5-C6 -153°, 1.59

### CC(=O)/C=C/[C@H](O)S

1: C1-C2-C4-C5 179°; C4-C5-C6-O7 8°; C5-C6-O7-H15 -168°; C5-C6-S8-H16 53°, 0.00
2: C1-C2-C4-C5 1°; C4-C5-C6-O7 8°; C5-C6-O7-H15 -168°; C5-C6-S8-H16 55°, 0.03
3: C1-C2-C4-C5 0°; C4-C5-C6-O7 1°; C5-C6-O7-H15 -73°; C5-C6-S8-H16 -169°, 0.60
4: C1-C2-C4-C5 0°; C4-C5-C6-O7 -129°; C5-C6-O7-H15 -169°; C5-C6-S8-H16 58°, 0.95
5: C1-C2-C4-C5 -1°; C4-C5-C6-O7 -124°; C5-C6-O7-H15 -74°; C5-C6-S8-H16 -178°, 1.74

### ClC/C=C/C=C/C1CC1

1: Cl1-C2-C3-C4 -116°; C3-C4-C5-C6 179°; C5-C6-C7-C8 -19°, 0.00
2: Cl1-C2-C3-C4 116°; C3-C4-C5-C6 -180°; C5-C6-C7-C8 -18°, 0.03
3: Cl1-C2-C3-C4 0°; C3-C4-C5-C6 180°; C5-C6-C7-C8 -20°, 0.92
4: Cl1-C2-C3-C4 -114°; C3-C4-C5-C6 -33°; C5-C6-C7-C8 91°, 3.22
5: Cl1-C2-C3-C4 -120°; C3-C4-C5-C6 34°; C5-C6-C7-C8 -20°, 3.26